# Interaction energies, computed (gas phase, molecules kept rigid in the shapes that they have in contact, zero with the same shapes far apart, ±0.4 kJ/mol)

## c1cnc[nH]1 and C=O, H···O

distance (Å),energy (kJ/mol)
1.61,-7.5
1.81,-21.5
2.01,-24.5
2.21,-22.9
2.41,-19.9
2.71,-15.1
3.01,-11.3
3.51,-7.1
4.01,-4.7
5.01,-2.4
6.01,-1.3
8.01,-0.6

## O=C(O)CNO and c1ccoc1, H···O

distance (Å),energy (kJ/mol)
1.45,-5.0
1.65,-26.6
1.85,-31.1
2.05,-28.9
2.25,-24.5
2.55,-18.0
2.85,-12.8
3.35,-7.3
3.85,-4.3
4.85,-1.8
5.85,-0.8
7.85,-0.3

## CC#C/C=C/Br and CC#N, C···C

distance (Å),energy (kJ/mol)
3.13,-8.3
3.33,-16.2
3.53,-17.9
3.73,-16.9
3.93,-14.9
4.23,-11.7
4.53,-9.1
5.03,-5.9
5.53,-4.0
6.53,-2.1
7.53,-1.3
9.53,-0.6